Enthalpies of isomers, computed (isolated molecules, 298.15 K)

C11H17N (±0.5 kcal/mol)

| isomer | enthalpy above the lowest of these (kcal/mol) |
| --- | --- |
| CCC(C)(C)c1ccc(N)cc1 | 0.0 |
| CC(C)(N)CCc1ccccc1 | 2.4 |
| CC(C)(CN)Cc1ccccc1 | 3.8 |
| C[C@@H](N)CCCc1ccccc1 | 5.3 |
| CC(C)(CCN)c1ccccc1 | 7.3 |
| C[C@@H](CCCN)c1ccccc1 | 7.3 |

C6H8N2O (±0.19 kcal/mol)

| isomer | enthalpy above the lowest of these (kcal/mol) |
| --- | --- |
| CC[C@@H]1NC(=O)[C@@H]1C#N | 0.0 |
| CC[C@@H]1NC(=O)[C@H]1C#N | 0.2 |

C6H11NO2 (±0.19 kcal/mol)

| isomer | enthalpy above the lowest of these (kcal/mol) |
| --- | --- |
| COC(=O)[C@@H]1C[C@]1(C)N | 0.0 |
| COC(=O)[C@@H]1C[C@@]1(C)N | 1.0 |

C6H12O2S (±0.19 kcal/mol)

| isomer | enthalpy above the lowest of these (kcal/mol) |
| --- | --- |
| CO[C@@H]1CO[C@@H](SC)C1 | 0.0 |
| CO[C@@H]1CO[C@H](SC)C1 | 0.7 |